Deprotonation enthalpies (calculated, gas phase, 298.15 K, ±0.02 eV)

O=Cc1cc(S)on1

| ion formed | atom | deprotonation enthalpy (eV) |
| --- | --- | --- |
| O=Cc1cc([S-])on1 | S | 13.827 |

CC1CC(Cl)C(=O)O1

| ion formed | atom | deprotonation enthalpy (eV) |
| --- | --- | --- |
| CC1C[C-](Cl)C(=O)O1 | C | 15.605 |